Heats of reaction, computed (isolated molecules, 298.15 K, ±0.03 eV):

reaction: type | ΔH (eV) | Gibbs energy of reaction (eV)
- CCC(Cl)CN + ClCl -> CC(Cl)C(Cl)CN + Cl: chlorination of a saturated carbon | -1.286 | -1.254
- CCC(Cl)CN + C -> CCCCl + CCN: exchange of groups with methane | 0.288 | 0.191
- CCC(Cl)CN -> CC=CCN + Cl: loss of hydrogen chloride | 0.724 | 0.247
- CCC(Cl)CN + ClCl -> NCC(Cl)CCCl + Cl: chlorination of a saturated carbon | -1.251 | -1.225
- CCC(Cl)CN + C -> CCC + NCCCl: exchange of groups with methane | 0.269 | 0.195
- CCC(Cl)CN -> CCC=CN + Cl: loss of hydrogen chloride | 0.561 | 0.087
- CCC(Cl)CN + O -> CCC(O)CN + Cl: exchange of chlorine for hydroxyl | 0.167 | 0.200
- CCCC(C)CN + ClCl -> CC(Cl)CC(C)CN + Cl: chlorination of a saturated carbon | -1.437 | -1.378
- CCCC(C)CN + ClCl -> CCC(Cl)C(C)CN + Cl: chlorination of a saturated carbon | -1.433 | -1.374
- CCCC(C)CN + C -> CC + CCCCCN: exchange of groups with methane | 0.160 | 0.115
- CCCC(CN)C1CO1 + O -> CCCC(CN)C(O)CO: opening of the epoxide with water | -0.982 | -0.467
- CCCC(CN)C1CO1 + ClCl -> CCCC(C(N)Cl)C1CO1 + Cl: chlorination of a saturated carbon | -1.527 | -1.445
- CCCC(CN)C1CO1 + C -> CC1CO1 + CCCCCN: exchange of groups with methane | 0.182 | 0.080
- CCCC(CN)C1CO1 + ClCl -> CCCC(CN)C1OC1Cl + Cl: chlorination of a saturated carbon | -1.355 | -1.342
- CCCC(CN)C1CO1 + C -> CCCC + NCCC1CO1: exchange of groups with methane | 0.172 | 0.105
- CCCC(CN)SC + ClCl -> CCC(Cl)C(CN)SC + Cl: chlorination of a saturated carbon | -1.351 | -1.323
- CCCC(CN)SC + ClCl -> CSC(CN)CCCCl + Cl: chlorination of a saturated carbon | -1.266 | -1.227
- CCCC(CN)SC + C -> CCCC + CSCCN: exchange of groups with methane | 0.187 | 0.097
- CCCC(CN)SC + OO -> CCCC(CN)S(C)=O + O: oxidation of the sulfur atom with hydrogen peroxide | -2.277 | -2.195
- CN(C)C(CN)CCN + C -> CCCN + CN(C)CCN: exchange of groups with methane | 0.126 | 0.018
- CN(C)C(CN)CCN + ClCl -> CN(C)C(CN)CC(N)Cl + Cl: chlorination of a saturated carbon | -1.550 | -1.511
- CN(C)C(CN)CCN + ClCl -> CN(C)C(CN)C(Cl)CN + Cl: chlorination of a saturated carbon | -1.298 | -1.242
- CN(C)C(CN)CCN + C -> CC(CN)N(C)C + CCN: exchange of groups with methane | 0.082 | -0.006
- COC(C)CN + ClCl -> COC(C)(Cl)CN + Cl: chlorination of a saturated carbon | -1.559 | -1.502
- COC(C)CN + C -> CCN + CCOC: exchange of groups with methane | 0.278 | 0.188
- COC(C)CN + ClCl -> CC(CN)OCCl + Cl: chlorination of a saturated carbon | -1.425 | -1.392
- COC(C)CN + C -> CC + COCCN: exchange of groups with methane | 0.254 | 0.219
- COC(CN)CC(=O)O -> COC(C)CN + O=C=O: loss of carbon dioxide | -0.283 | -0.805
- COC(CN)CC(=O)O + CO -> COC(=O)CC(CN)OC + O: esterification with methanol | -0.187 | -0.191
- COC(CN)CC(=O)O + C -> CCC(CN)OC + O=CO: exchange of groups with methane | 0.475 | 0.323
- COC(CN)CC(=O)O + C -> CCC(=O)O + COCCN: exchange of groups with methane | 0.245 | 0.076
- COC(CN)CC(=O)O + ClCl -> COC(CN)C(Cl)C(=O)O + Cl: chlorination of a saturated carbon | -0.997 | -1.004
- COC(CN)CC(=O)O + CN -> CNC(=O)CC(CN)OC + O: condensation of the acid with methylamine | -0.319 | -0.322
- COC(CN)CC(=O)O + ClCl -> COC(Cl)(CN)CC(=O)O + Cl: chlorination of a saturated carbon | -1.468 | -1.435
- COC(CN)CN(C)C + C -> CN(C)C + COC(C)CN: exchange of groups with methane | 0.090 | 0.031
- COC(CN)CN(C)C + ClCl -> COC(CN(C)C)C(N)Cl + Cl: chlorination of a saturated carbon | -1.564 | -1.506
- COC(CN)CN(C)C + ClCl -> COC(Cl)(CN)CN(C)C + Cl: chlorination of a saturated carbon | -1.549 | -1.471
- COC(CN)CN(C)C + C -> CCN + COCCN(C)C: exchange of groups with methane | 0.269 | 0.172